Bond dissociation enthalpies of CC(=O)CSCF (computed, gas phase, 298.15 K, ±0.019 eV)

bond: radicals formed | bond dissociation enthalpy (eV)
C-S: [CH2]C(C)=O + FC[S] | 2.960
C-S: CC(=O)C[S] + [CH2]F | 3.317
C-C: acetyl radical, C[C]=O + [CH2]SCF | 3.359
C-C: methyl radical, [CH3] + O=[C]CSCF | 3.729
C-H: CC(=O)[CH]SCF + hydrogen atom, [H] | 3.794
C-H: [CH2]C(=O)CSCF + hydrogen atom, [H] | 4.176
C-H: CC(=O)CS[CH]F + hydrogen atom, [H] | 4.227
C-F: [CH2]SCC(C)=O + fluorine atom, [F] | 4.555